Calculated enthalpies of homolysis of Cc1cnc(CC2(OC(F)(F)F)CNCC3CCCCC32)nc1 (isolated molecules, 298.15 K, machine-learned potential, ±0.03 eV):

bond	radicals formed	enthalpy of homolysis (eV)
C-C	[CH3] + FC(F)(F)OC1(Cc2nc[c]cn2)CNCC2CCCCC21	4.578
C-C	Cc1cn[c]nc1 + [CH2]C1(OC(F)(F)F)CNCC2CCCCC21	4.244
C-C	[CH2]c1ncc(C)cn1 + FC(F)(F)O[C]1CNCC2CCCCC12	3.274
C-O	Cc1cnc(C[C]2CNCC3CCCCC23)nc1 + [O]C(F)(F)F	4.080
C-O	Cc1cnc(CC2([O])CNCC3CCCCC32)nc1 + F[C](F)F	4.268
C-F	Cc1cnc(CC2(O[C](F)F)CNCC3CCCCC32)nc1 + [F]	5.477
C-H	[CH2]c1cnc(CC2(OC(F)(F)F)CNCC3CCCCC32)nc1 + [H]	3.724
C-H	Cc1[c]nc(CC2(OC(F)(F)F)CNCC3CCCCC32)nc1 + [H]	4.472
C-H	Cc1cnc([CH]C2(OC(F)(F)F)CNCC3CCCCC32)nc1 + [H]	3.973
C-H	Cc1cnc(CC2(OC(F)(F)F)[CH]NCC3CCCCC32)nc1 + [H]	3.808
N-H	Cc1cnc(CC2(OC(F)(F)F)C[N]CC3CCCCC32)nc1 + [H]	4.102
C-H	Cc1cnc(CC2(OC(F)(F)F)CN[CH]C3CCCCC32)nc1 + [H]	3.996
C-H	Cc1cnc(CC2(OC(F)(F)F)CNC[C]3CCCCC32)nc1 + [H]	4.210
C-H	Cc1cnc(CC2(OC(F)(F)F)CNCC3[CH]CCCC32)nc1 + [H]	4.278
C-H	Cc1cnc(CC2(OC(F)(F)F)CNCC3C[CH]CCC32)nc1 + [H]	4.250
C-H	Cc1cnc(CC2(OC(F)(F)F)CNCC3CC[CH]CC32)nc1 + [H]	4.295
C-H	Cc1cnc(CC2(OC(F)(F)F)CNCC3CCC[CH]C32)nc1 + [H]	4.257
C-H	Cc1cnc(CC2(OC(F)(F)F)CNCC3CCCC[C]32)nc1 + [H]	4.140